# Bond dissociation enthalpies (calculated, isolated molecules, 298.15 K, some bonds left out, from a machine-learned potential, ±1.9 kJ/mol)

## c1cc2ocnc2cn1

bond,radicals formed,bond dissociation enthalpy (kJ/mol)
C-H,[c]1nc2cnccc2o1 + [H],497
C-H,[c]1cncc2ncoc12 + [H],482
C-H,[c]1nccc2ocnc12 + [H],453
C-H,[c]1cc2ocnc2cn1 + [H],452

## CCNC(=O)CC=O

bond,radicals formed,bond dissociation enthalpy (kJ/mol)
N-H,CC[N]C(=O)CC=O + [H],461
C-H,[CH2]CNC(=O)CC=O + [H],429
C-N,CC[NH] + O=[C]CC=O,416
C-N,[CH2]C + [NH]C(=O)CC=O,410
C-H,C[CH]NC(=O)CC=O + [H],395
C-H,CCNC(=O)C[C]=O + [H],377
C-H,CCNC(=O)[CH]C=O + [H],376
C-C,[CH3] + [CH2]NC(=O)CC=O,349
C-C,CCN[C]=O + [CH2]C=O,339
C-C,[CH2]C(=O)NCC + [CH]=O,337

## Oc1ccnc(O)n1

bond,radicals formed,bond dissociation enthalpy (kJ/mol)
C-O,Oc1ccn[c]n1 + [OH],497
C-H,Oc1[c]cnc(O)n1 + [H],492
C-O,[OH] + Oc1n[c]ccn1,490
C-H,Oc1c[c]nc(O)n1 + [H],455
O-H,[O]c1nccc(O)n1 + [H],432
O-H,[O]c1ccnc(O)n1 + [H],430

## CCCCCCC(C)=O

bond,radicals formed,bond dissociation enthalpy (kJ/mol)
C-H,[CH2]CCCCCC(C)=O + [H],424
C-H,CCCC[CH]CC(C)=O + [H],416
C-H,CC[CH]CCCC(C)=O + [H],415
C-H,CCC[CH]CCC(C)=O + [H],414
C-H,C[CH]CCCCC(C)=O + [H],412
C-H,[CH2]C(=O)CCCCCC + [H],404
C-H,CCCCC[CH]C(C)=O + [H],384
C-C,[CH3] + [CH2]CCCCC(C)=O,374
C-C,[CH2]CCC + [CH2]CC(C)=O,372
C-C,[CH2]CC + [CH2]CCC(C)=O,372
C-C,[CH2]C + [CH2]CCCC(C)=O,370
C-C,CCCCCC[C]=O + [CH3],353
C-C,[CH2]CCCC + [CH2]C(C)=O,351
C-C,[CH2]CCCCC + C[C]=O,350

## CCN=CCC=O

bond,radicals formed,bond dissociation enthalpy (kJ/mol)
C-H,[CH2]CN=CCC=O + [H],428
C-H,CCN=[C]CC=O + [H],405
C-H,CCN=CC[C]=O + [H],373
C-H,C[CH]N=CCC=O + [H],358
C-H,CCN=C[CH]C=O + [H],352
C-C,[CH]=NCC + [CH2]C=O,344
C-C,[CH3] + [CH2]N=CCC=O,330
C-N,[CH2]C + [N]=CCC=O,317
C-C,[CH2]C=NCC + [CH]=O,300

## CCCC#CCC(C)C

bond,radicals formed,bond dissociation enthalpy (kJ/mol)
C-C,[C]#CCCC + [CH2]C(C)C,523
C-C,[CH2]CC + [C]#CCC(C)C,521
C-H,[CH2]C(C)CC#CCCC + [H],426
C-H,[CH2]CCC#CCC(C)C + [H],425
C-H,C[CH]CC#CCC(C)C + [H],417
C-H,CCCC#CC[C](C)C + [H],409
C-C,[CH3] + [CH2]CC#CCC(C)C,380
C-C,C[CH]CC#CCCC + [CH3],376
C-H,CCCC#C[CH]C(C)C + [H],374
C-H,CC[CH]C#CCC(C)C + [H],372
C-C,[CH2]C + [CH2]C#CCC(C)C,325
C-C,[CH2]C#CCCC + C[CH]C,323

## CC(O)COO

bond,radicals formed,bond dissociation enthalpy (kJ/mol)
O-H,CC([O])COO + [H],447
C-H,[CH2]C(O)COO + [H],430
C-O,C[CH]COO + [OH],407
C-H,C[C](O)COO + [H],395
C-C,[CH3] + O[CH]COO,365
O-H,CC(O)CO[O] + [H],360
C-O,[CH2]C(C)O + [O]O,302
O-O,CC(O)C[O] + [OH],185

## O=S1(=O)CCC=C1O

bond,radicals formed,bond dissociation enthalpy (kJ/mol)
C-H,O=S1(=O)CC[C]=C1O + [H],478
C-O,O=S1(=O)[C]=CCC1 + [OH],475
C-H,O=S1(=O)[CH]CC=C1O + [H],418
O-H,[O]C1=CCCS1(=O)=O + [H],360
C-H,O=S1(=O)C[CH]C=C1O + [H],358